Geometry and vibrations of COC(=O)[C@@H]1Sc2nsnc2[C@]1(Br)C#N, C7H4BrN3O2S2 (computed, isolated molecules, Å, at the energy minimum)

Frequencies (harmonic, cm-1): 48, 54, 72, 80, 109, 129, 138, 146, 187, 201, 242, 289, 308, 360, 362, 415, 455, 474, 513, 531, 637, 656, 714, 732, 781, 799, 815, 830, 837, 880, 995, 1062, 1100, 1133, 1186, 1220, 1231, 1277, 1307, 1367, 1425, 1480, 1497, 1505, 1552, 1809, 2294, 3073, 3148, 3162, 3193
Zero-point energy: 69.8 kcal/mol
Entropy at 298.15 K (vibrations below 60 cm^-1 counted as 60): 513.5 J/(mol K)
Rotational constants (GHz): 0.436, 0.404, 0.299

19
C7H4BrN3O2S2
C 0.405 0.158 -1.473
H 1.829 -1.957 -2.017
C -2.117 0.096 -0.157
S 0.434 -0.342 3.645
C -1.123 1.001 0.403
C 0.932 0.920 1.713
C 0.006 1.343 -0.606
H -0.289 2.152 -1.268
H 0.108 -2.352 -2.221
N 1.547 0.526 2.801
C -0.419 0.499 1.618
C 0.888 -2.125 -1.500
O 0.597 0.246 -2.654
S 1.473 1.881 0.362
N -2.883 -0.621 -0.641
Br -2.056 2.667 0.889
O 0.527 -0.954 -0.749
N -0.840 -0.221 2.624
H 0.981 -2.918 -0.769